# Computed conformers of O=C(O)[C@H]1CC[C@](CC(=O)[C@@H]2CCCCS2)(B(O)O)OC1 (gas phase, atoms numbered as in the SMILES, hydrogens last, ±0.4 kJ/mol)

conformer: shape, relative energy (kJ/mol)
- 1: O1-C2-O3-H22 0°; O1-C2-C4-C5 107°; C6-C7-C8-C9 -86°; C7-C8-C9-O10 -109°; C8-C9-C11-C12 176°; C2 on C4 equatorial; C8 on C7 axial; B17 on C7 equatorial; C9 on C11 equatorial; hydrogen bond O18-H···O20 2.07 Å, 0.00
- 2: O1-C2-O3-H22 0°; O1-C2-C4-C5 -122°; C6-C7-C8-C9 176°; C7-C8-C9-O10 47°; C8-C9-C11-C12 72°; hydrogen bond O19-H···O20 2.28 Å, 5.04
- 3: O1-C2-O3-H22 0°; O1-C2-C4-C5 6°; C6-C7-C8-C9 -56°; C7-C8-C9-O10 -18°; C8-C9-C11-C12 -81°; hydrogen bond O18-H···O10 1.98 Å; hydrogen bond O19-H···O20 2.23 Å, 21.81
- 4: O1-C2-O3-H22 -1°; O1-C2-C4-C5 -22°; C6-C7-C8-C9 48°; C7-C8-C9-O10 -93°; C8-C9-C11-C12 -168°, 29.10